Computed geometry and vibrations (isolated molecules, Å, at the energy minimum):

CC(=O)NCC(=O)O/N=C\P(C)C, C7H13N2O3P

Frequencies (harmonic, cm-1): 17, 35, 46, 53, 62, 72, 110, 139, 183, 192, 196, 205, 220, 240, 262, 284, 403, 465, 508, 519, 541, 552, 631, 646, 654, 699, 730, 766, 840, 859, 874, 916, 938, 961, 978, 1000, 1012, 1018, 1062, 1175, 1213, 1245, 1266, 1302, 1320, 1337, 1394, 1416, 1466, 1470, 1479, 1480, 1482, 1485, 1496, 1551, 1635, 1743, 1821, 3035, 3042, 3059, 3070, 3101, 3124, 3126, 3131, 3141, 3141, 3154, 3161, 3638
Zero-point energy: 128.1 kcal/mol
Entropy at 298.15 K (vibrations below 60 cm^-1 counted as 60): 543.7 J/(mol K)
Rotational constants (GHz): 2.131, 0.239, 0.220

26
CC(=O)NCC(=O)O/N=C\P(C)C
C -0.959 3.190 3.658
N -0.818 0.801 0.473
H -1.278 -0.977 -1.292
H 1.553 2.415 2.265
C -0.226 -2.101 -3.525
C 1.290 1.643 2.986
C -1.105 1.563 1.458
N 0.309 -1.920 -2.292
H -2.041 3.315 3.645
H 1.721 0.695 2.678
H 1.696 1.913 3.961
H -0.619 3.363 4.678
O 1.317 -1.866 0.162
C 0.490 -1.034 -0.090
C 0.344 -3.246 -4.323
H 0.568 -2.891 -5.325
H -1.861 2.299 1.201
H -0.502 3.933 3.005
H -0.025 0.103 -1.823
O 0.152 -0.157 0.890
C -0.199 -0.896 -1.422
H 1.012 -2.536 -1.923
H 1.240 -3.669 -3.876
O -1.116 -1.384 -3.949
P -0.527 1.468 3.186
H -0.415 -4.022 -4.405

CS(=O)(=O)c1ccc(SC2CCCCC2)cc1, C13H18O2S2

Frequencies (harmonic, cm-1): 14, 36, 51, 62, 87, 132, 162, 178, 206, 216, 242, 259, 306, 316, 324, 334, 392, 407, 432, 437, 442, 472, 492, 514, 538, 584, 637, 718, 748, 765, 790, 801, 836, 842, 847, 869, 904, 910, 940, 972, 975, 978, 991, 1026, 1032, 1051, 1071, 1094, 1103, 1121, 1128, 1131, 1151, 1191, 1205, 1211, 1234, 1292, 1299, 1301, 1307, 1331, 1338, 1351, 1370, 1377, 1379, 1383, 1389, 1392, 1423, 1460, 1463, 1488, 1492, 1493, 1499, 1512, 1517, 1603, 1630, 3018, 3022, 3025, 3029, 3032, 3042, 3060, 3080, 3082, 3085, 3088, 3092, 3166, 3176, 3186, 3201, 3208, 3218
Zero-point energy: 182.7 kcal/mol
Entropy at 298.15 K (vibrations below 60 cm^-1 counted as 60): 546.2 J/(mol K)
Rotational constants (GHz): 1.062, 0.149, 0.139

35
CS(=O)(=O)c1ccc(SC2CCCCC2)cc1
H -2.509 1.873 -1.524
C 2.931 -1.585 -0.804
C -0.917 0.007 0.821
S -0.845 -0.309 -1.957
H -1.614 4.504 2.629
C 1.960 -3.245 -2.421
C -1.374 0.654 1.962
S -2.788 2.570 3.290
H 1.659 -3.926 -1.620
C -2.236 1.736 1.843
C -1.317 0.446 -0.444
H 2.062 0.024 -1.948
H -0.092 -2.840 -2.988
H 1.583 0.023 -0.260
H 2.666 -2.198 0.063
H 1.069 -1.654 -3.573
H -0.262 -0.843 0.930
H -1.083 0.311 2.945
C -2.192 1.536 -0.546
H -3.349 3.002 0.517
H -0.616 3.412 3.644
C 0.809 -2.288 -2.719
C -1.596 3.858 3.502
H 2.162 -3.860 -3.298
C 3.216 -2.493 -1.996
C 1.786 -0.625 -1.113
H 4.014 -3.196 -1.756
O -4.046 3.191 2.997
C -2.656 2.176 0.590
H 3.569 -1.882 -2.832
H -1.901 4.406 4.391
O -2.655 1.672 4.400
H 3.823 -1.021 -0.531
H 0.204 -2.037 -0.686
C 0.532 -1.397 -1.509

CN(C)CCc1cccc(C2CC2)c1, C13H19N

Frequencies (harmonic, cm-1): 18, 37, 44, 84, 114, 157, 179, 216, 245, 260, 277, 305, 344, 388, 410, 423, 456, 479, 551, 584, 634, 714, 732, 794, 796, 803, 830, 863, 884, 897, 916, 938, 964, 990, 1016, 1044, 1050, 1052, 1065, 1068, 1074, 1090, 1120, 1124, 1133, 1164, 1186, 1194, 1207, 1207, 1228, 1258, 1268, 1308, 1322, 1332, 1341, 1348, 1402, 1411, 1442, 1470, 1476, 1480, 1491, 1494, 1504, 1509, 1511, 1518, 1521, 1529, 1636, 1658, 2910, 2931, 2939, 3050, 3062, 3076, 3086, 3103, 3124, 3134, 3145, 3148, 3155, 3169, 3170, 3176, 3196, 3231, 3244
Zero-point energy: 183.9 kcal/mol
Entropy at 298.15 K (vibrations below 60 cm^-1 counted as 60): 494.8 J/(mol K)
Rotational constants (GHz): 1.584, 0.274, 0.250

33
CN(C)CCc1cccc(C2CC2)c1
H 2.340 3.931 2.876
C -1.062 -0.291 -0.515
C -3.198 -2.555 -2.672
N 1.826 2.814 1.196
C 1.999 2.927 2.633
H 3.893 2.480 0.807
C -2.120 -1.539 -2.388
H 1.056 2.759 3.147
C -0.534 -2.615 0.881
H 3.357 4.172 0.789
C -1.439 -1.513 -1.070
H 2.119 0.713 1.187
C -0.430 -0.209 0.725
C 0.001 1.123 1.274
H -1.817 -2.425 -4.406
C -1.164 -2.680 -0.354
H -0.330 -3.526 1.427
H -0.677 1.909 0.939
C 1.412 1.474 0.810
C -1.872 -2.668 -3.356
H 2.933 3.102 -0.551
H -3.422 -3.256 -1.882
H 2.740 2.207 3.018
H -0.043 1.093 2.363
H -1.198 -3.447 -3.032
C -0.167 -1.387 1.420
H -4.047 -2.236 -3.255
H -2.265 -0.564 -2.831
H -1.274 0.622 -1.059
H 0.319 -1.342 2.387
C 3.069 3.155 0.528
H -1.446 -3.645 -0.755
H 1.439 1.418 -0.280

C#Cc1nc(N(C)C)cc([N+](=O)[O-])n1, C8H8N4O2

Frequencies (harmonic, cm-1): 23, 43, 75, 91, 114, 122, 136, 166, 197, 245, 291, 345, 347, 391, 440, 493, 548, 551, 559, 656, 661, 672, 702, 778, 781, 790, 868, 879, 942, 989, 1046, 1091, 1136, 1143, 1166, 1233, 1278, 1318, 1374, 1401, 1419, 1449, 1464, 1491, 1503, 1511, 1519, 1550, 1597, 1618, 1658, 2183, 3023, 3033, 3097, 3121, 3155, 3174, 3271, 3462
Zero-point energy: 100.6 kcal/mol
Entropy at 298.15 K (vibrations below 60 cm^-1 counted as 60): 488.7 J/(mol K)
Rotational constants (GHz): 0.790, 0.611, 0.346

22
C#Cc1nc(N(C)C)cc([N+](=O)[O-])n1
H -0.049 -1.619 1.527
C 0.068 -0.297 -0.238
N -0.042 0.204 3.451
H -1.070 -0.656 -2.860
H 0.560 0.012 -2.782
H 0.258 5.440 -0.836
C 0.174 3.285 -0.140
H 0.328 -1.697 -3.199
N 0.110 0.984 -0.638
O -0.121 -0.970 3.793
H -1.134 -2.794 -0.405
C 0.009 -0.618 1.139
H -0.035 -3.248 -1.714
C -0.035 -0.874 -2.590
C 0.022 0.462 1.981
N 0.085 -1.251 -1.191
H 0.604 -2.968 -0.098
C -0.137 -2.636 -0.824
O -0.012 1.160 4.195
C 0.120 1.920 0.310
C 0.219 4.429 -0.514
N 0.079 1.733 1.633